Geometry (computed, gas phase, Å, at the energy minimum)

45
C16H25FN2O
H -1.034 2.957 3.698
C 2.508 -1.280 1.439
H -1.513 -0.935 0.985
H 1.904 1.028 2.431
H -0.170 -4.586 -1.112
C -0.838 0.047 -0.802
C -0.574 -2.468 -1.086
H 0.653 -3.705 -2.391
H -1.033 1.209 -3.352
H 1.245 -3.601 -0.740
H -2.031 0.305 3.123
H -0.135 2.951 1.369
H 0.510 1.735 -0.786
N 3.546 -1.368 1.938
H -1.426 -2.496 -1.768
H 1.209 0.465 -4.188
H -0.361 -1.217 -3.351
C 1.141 1.224 1.675
H -0.216 1.439 4.005
H 1.876 0.701 -2.579
H 1.671 1.491 0.762
C 0.092 -1.092 -1.272
C 0.334 -0.065 1.501
F 1.239 3.291 2.782
H -2.721 1.065 0.770
C 0.343 -3.655 -1.349
H 0.090 -0.423 2.506
H -1.166 2.155 -1.031
C -0.999 0.005 0.731
C 1.163 -1.183 0.852
H -2.816 1.844 2.823
C -0.123 1.456 -2.795
C -0.400 1.430 -1.301
H 0.173 2.462 -3.097
C 0.334 2.407 2.184
C -1.908 1.277 2.627
O 1.331 -1.005 -0.537
H 0.673 -2.141 1.054
C 0.503 -0.946 -2.737
C 0.964 0.448 -3.125
N -1.798 1.139 1.177
H -1.000 -2.562 -0.087
H 1.286 -1.677 -2.937
H -1.826 -0.159 -1.235
C -0.701 2.033 3.228
SMILES: CC[C@@]12CCCC[C@@H]1[C@@H]1NCC[C@@H](F)C[C@@H]1[C@H](C#N)O2

45
C16H25FN2O
H -1.793 1.484 2.653
H 3.231 0.904 -2.290
H -0.143 -4.501 1.307
C -0.974 -1.089 2.445
H 3.416 -0.033 0.020
C -2.511 3.112 -0.329
H -0.952 -2.456 0.396
H 2.426 -0.566 -2.818
C -1.558 2.437 -1.307
H 2.250 -2.548 -1.244
H 0.027 1.640 0.741
H 0.014 -1.039 -1.880
C 0.073 -2.707 0.133
C -0.703 0.848 0.904
F -1.037 3.639 1.440
C -1.933 1.467 1.569
H -0.528 2.738 -1.093
H 0.401 0.430 2.690
H -3.518 2.737 -0.518
H 0.813 -3.255 2.096
H -1.786 2.805 -2.307
C 0.294 -0.446 -1.001
C -2.190 2.897 1.134
C 2.587 0.090 -1.956
H -2.821 0.864 1.372
H 4.211 -1.087 -1.140
H 0.776 1.226 -2.263
O 1.112 -0.778 1.277
N -1.746 -1.793 2.940
H -2.515 4.190 -0.502
H 2.787 -2.390 0.423
C 0.929 -1.435 0.000
C -1.005 0.140 -0.410
H -2.988 3.321 1.745
H -1.667 -0.698 -0.170
H -1.666 0.634 -2.269
C 1.258 0.649 -1.472
H 1.467 1.343 -0.655
C -0.002 -0.136 1.849
H 0.027 -3.157 -0.861
H 1.512 -4.207 0.786
C 3.241 -0.694 -0.832
C 0.601 -3.725 1.137
N -1.759 0.990 -1.330
C 2.343 -1.846 -0.410
SMILES: CC[C@@]12CCCC[C@@H]1[C@@H]1NCC[C@H](F)C[C@H]1[C@@H](C#N)O2

22
C8H10F3N
C 0.449 0.377 0.755
C 1.613 1.483 -1.173
H 1.320 -0.565 -0.969
C -0.513 -0.761 1.110
C -1.448 -0.760 -1.212
F 2.387 -0.847 1.334
C -0.516 0.382 -1.587
C 0.774 0.356 -0.749
H -0.006 -1.714 0.941
H -2.327 0.214 0.488
H -0.007 1.337 1.005
H -1.016 1.339 -1.419
H -2.435 -1.537 0.547
F 1.388 0.233 2.910
H -2.356 -0.702 -1.814
H -0.751 -0.707 2.170
C 1.698 0.271 1.608
H -0.247 0.342 -2.641
N 2.220 2.386 -1.563
F 2.527 1.299 1.434
C -1.782 -0.709 0.271
H -0.970 -1.715 -1.446
SMILES: N#C[C@@H]1CCCC[C@H]1C(F)(F)F

50
C18H26N2O2SSi
H -2.638 0.664 -0.196
H 0.682 3.697 -2.632
H -0.051 -3.319 2.504
C 1.051 2.710 -2.339
C 0.847 -2.662 -0.630
C -1.906 3.689 -1.152
H -1.048 -0.074 -0.026
N 0.124 -1.259 2.460
H -4.067 -2.980 -0.639
O -2.492 -2.801 2.010
C 3.331 0.726 1.464
H 2.867 -2.957 -0.003
C -2.540 -3.130 0.840
C 1.729 0.170 -0.726
N -1.486 -3.146 -1.331
C 0.915 2.560 -0.830
H -1.910 2.643 1.991
H 0.407 1.790 -3.938
H -0.880 -1.132 2.478
H -1.604 0.452 -1.618
C -0.004 -2.757 0.448
C 0.425 -2.564 1.882
H -2.931 3.706 -0.780
H 1.501 -2.723 1.947
C 2.298 -2.274 -0.635
H 1.245 3.513 -0.400
H -1.488 4.688 -1.015
H 2.103 2.633 -2.633
H -3.640 -4.622 -0.222
C 2.464 -0.856 -0.131
H -0.258 2.046 2.121
C 1.770 1.474 -0.233
C -3.800 -3.628 0.194
C -1.325 -3.026 -0.018
H -0.555 3.755 1.800
C 3.272 -0.572 0.965
H 1.086 -0.051 -1.569
Si -0.898 2.396 -0.255
H 3.950 0.944 2.323
H -4.593 -3.647 0.934
H -1.941 3.477 -2.222
H 2.699 -2.367 -1.646
C -1.608 0.698 -0.557
H 2.620 2.739 1.281
C 2.581 1.736 0.876
H 3.834 -1.364 1.442
O 0.287 1.695 -2.991
H 0.526 -0.524 1.889
C -0.903 2.743 1.582
S -0.045 -2.911 -2.062
SMILES: CC(=O)c1nsc(Cc2cccc([C@@H](CO)[Si](C)(C)C)c2)c1CN

19
C6H8N2O3
O 1.114 -0.637 0.469
H -1.135 -3.494 0.134
H 0.918 1.358 0.968
O -0.571 -1.714 -0.603
N 0.265 0.138 -1.494
N 0.658 2.259 0.600
C -2.148 -1.545 2.469
H 1.176 1.630 -2.602
C -0.664 -2.596 0.522
O 0.270 3.514 -1.251
C -1.471 -2.018 1.593
H 0.334 -2.831 0.885
H 0.276 2.966 1.201
C 0.335 -0.723 -0.460
C 0.637 2.475 -0.734
H -2.743 -1.126 3.242
H 2.126 1.002 -1.242
H -0.508 0.046 -2.127
C 1.130 1.297 -1.571
SMILES: C#CCOC(=O)NCC(N)=O

16
C7H5FN2O
C -1.516 -0.149 2.841
H 0.941 1.095 -2.799
C 0.400 0.440 -0.295
H 2.346 0.289 -2.082
H 2.342 2.067 -2.266
H -1.889 -2.240 1.160
C -0.962 -0.323 1.532
C 1.737 1.190 -2.066
N 0.135 -0.633 -1.006
N -1.979 -0.038 3.896
O 1.195 1.404 -0.760
C -0.134 0.635 0.993
C -0.675 -1.570 -0.480
F 0.168 1.735 1.668
C -1.245 -1.469 0.768
H -0.863 -2.433 -1.103
SMILES: COc1nccc(C#N)c1F